Bond lengths and angles (computed, isolated molecules, atoms numbered as in the SMILES, hydrogens last):

**C[C@@H]1C[C@H]2CN(C(F)(F)F)C[C@@H]2O1**

bond     length (Å)
C1-C2    1.510
C2-C3    1.562
C3-C4    1.514
C4-C5    1.510
C5-N6    1.496
N6-C7    1.388
C7-F8    1.334
C7-F9    1.361
C7-F10   1.333
N6-C11   1.494
C11-C12  1.510
C12-O13  1.402
O13-C2   1.453
C12-C4   1.508

angle      value (degrees)
C1-C2-C3   113.8
C1-C2-O13  107.9
C3-C2-O13  107.1
C2-C3-C4   100.6
C3-C4-C5   129.3
C3-C4-C12  100.0
C5-C4-C12  101.0
C4-C5-N6   100.1
C5-N6-C7   114.6
C5-N6-C11  111.1
C7-N6-C11  115.1
N6-C7-F8   110.6
N6-C7-F9   114.4
N6-C7-F10  111.3

**C[C@@H]1C[C@H]2CN(C(F)(F)F)C[C@H]2O1**

bond     length (Å)
C1-C2    1.507
C2-C3    1.523
C3-C4    1.531
C4-C5    1.530
C5-N6    1.467
N6-C7    1.394
C7-F8    1.332
C7-F9    1.333
C7-F10   1.356
N6-C11   1.466
C11-C12  1.525
C12-O13  1.417
O13-C2   1.430
C12-C4   1.556

angle      value (degrees)
C1-C2-C3   115.2
C1-C2-O13  108.5
C3-C2-O13  103.5
C2-C3-C4   103.9
C3-C4-C5   114.7
C3-C4-C12  103.0
C5-C4-C12  104.6
C4-C5-N6   103.1
C5-N6-C7   115.3
C5-N6-C11  105.4
C7-N6-C11  115.4
N6-C7-F8   110.8
N6-C7-F9   110.7
N6-C7-F10  114.3

**C[C@@H]1C[C@@H]2CN[C@@H](P(C)C)N[C@@H]2[C@H](C(=O)Nc2nnno2)C1**

bond     length (Å)
C1-C2    1.521
C2-C3    1.524
C3-C4    1.529
C4-C5    1.549
C5-N6    1.456
N6-C7    1.452
C7-P8    1.859
P8-C9    1.832
P8-C10   1.836
C7-N11   1.494
N11-C12  1.472
C12-C13  1.533
C13-C14  1.519
C14=O15  1.207
C14-N16  1.386
N16-C17  1.356
C17:N18  1.310
N18:N19  1.366
N19:N20  1.245
N20:O21  1.448
C13-C22  1.532
C22-C2   1.525
C12-C4   1.536
O21:C17  1.315

angle      value (degrees)
C1-C2-C3   111.2
C1-C2-C22  111.3
C3-C2-C22  109.4
C2-C3-C4   114.2
C3-C4-C5   110.2
C3-C4-C12  111.7
C5-C4-C12  108.5
C4-C5-N6   113.8
C5-N6-C7   112.0
N6-C7-P8   109.0
N6-C7-N11  114.4
P8-C7-N11  109.0
C7-P8-C9   99.2
C7-P8-C10  98.6

**C[C@@H]1C[C@@H]2CN[C@H](P(C)C)N[C@@H]2[C@@H](C(=O)Nc2nnno2)C1**

bond     length (Å)
C1-C2    1.523
C2-C3    1.534
C3-C4    1.521
C4-C5    1.535
C5-N6    1.458
N6-C7    1.465
C7-P8    1.861
P8-C9    1.837
P8-C10   1.831
C7-N11   1.469
N11-C12  1.467
C12-C13  1.538
C13-C14  1.522
C14=O15  1.205
C14-N16  1.391
N16-C17  1.356
C17:N18  1.310
N18:N19  1.366
N19:N20  1.245
N20:O21  1.450
C13-C22  1.521
C22-C2   1.539
C12-C4   1.549
O21:C17  1.314

angle      value (degrees)
C1-C2-C3   110.6
C1-C2-C22  111.3
C3-C2-C22  110.7
C2-C3-C4   112.0
C3-C4-C5   112.1
C3-C4-C12  110.5
C5-C4-C12  108.8
C4-C5-N6   112.9
C5-N6-C7   111.4
N6-C7-P8   109.6
N6-C7-N11  114.0
P8-C7-N11  108.1
C7-P8-C9   98.8
C7-P8-C10  98.1

**C[C@@H]1C[C@H]2CN[C@@H](P(C)C)N[C@@H]2[C@@H](C(=O)Nc2nnno2)C1**

bond     length (Å)
C1-C2    1.526
C2-C3    1.531
C3-C4    1.521
C4-C5    1.517
C5-N6    1.473
N6-C7    1.457
C7-P8    1.858
P8-C9    1.833
P8-C10   1.834
C7-N11   1.466
N11-C12  1.485
C12-C13  1.543
C13-C14  1.525
C14=O15  1.206
C14-N16  1.391
N16-C17  1.355
C17:N18  1.310
N18:N19  1.366
N19:N20  1.245
N20:O21  1.450
C13-C22  1.530
C22-C2   1.530
C12-C4   1.532
O21:C17  1.314

angle      value (degrees)
C1-C2-C3   112.2
C1-C2-C22  112.0
C3-C2-C22  110.3
C2-C3-C4   111.3
C3-C4-C5   113.5
C3-C4-C12  110.2
C5-C4-C12  109.1
C4-C5-N6   109.8
C5-N6-C7   113.6
N6-C7-P8   109.0
N6-C7-N11  114.7
P8-C7-N11  108.8
C7-P8-C9   99.7
C7-P8-C10  98.4

**C[C@@H]1C[C@H]2CNC[C@H](N(C)[C@@H]3CC[C@@H](C=O)C3)C[C@H]2C[C@@H]1Br**

bond      length (Å)
C1-C2     1.520
C2-C3     1.529
C3-C4     1.533
C4-C5     1.527
C5-N6     1.459
N6-C7     1.460
C7-C8     1.541
C8-N9     1.475
N9-C10    1.458
N9-C11    1.455
C11-C12   1.529
C12-C13   1.530
C13-C14   1.556
C14-C15   1.506
C15=O16   1.207
C14-C17   1.530
C8-C18    1.528
C18-C19   1.531
C19-C20   1.527
C20-C21   1.520
C21-Br22  1.974
C21-C2    1.524
C19-C4    1.536
C17-C11   1.530

angle      value (degrees)
C1-C2-C3   111.7
C1-C2-C21  113.6
C3-C2-C21  111.6
C2-C3-C4   113.5
C3-C4-C5   110.3
C3-C4-C19  109.4
C5-C4-C19  116.0
C4-C5-N6   113.5
C5-N6-C7   112.8
N6-C7-C8   113.8
C7-C8-N9   114.1
C7-C8-C18  114.3
N9-C8-C18  108.3
C8-N9-C10  112.7